# Conformers, computed (isolated molecules, atoms numbered as in the SMILES, hydrogens last, machine-learned potential, ±0.4 kJ/mol)

## C=C[C@@H](S)OC/C=C\CC(=O)O

| conformer | shape | ΔE (kJ/mol) |
| --- | --- | --- |
| 1 | C1-C2-C3-S4 113°; C2-C3-S4-H17 47°; C2-C3-O5-C6 166°; C3-O5-C6-C7 172°; O5-C6-C7-C8 -71°; hydrogen bond O12-H···O5 1.80 Å | 0.00 |
| 2 | C1-C2-C3-S4 -121°; C2-C3-S4-H17 51°; C2-C3-O5-C6 168°; C3-O5-C6-C7 -174°; O5-C6-C7-C8 -113° | 4.88 |
| 3 | C1-C2-C3-S4 128°; C2-C3-S4-H17 -167°; C2-C3-O5-C6 -52°; C3-O5-C6-C7 -169°; O5-C6-C7-C8 71°; hydrogen bond O12-H···O5 1.80 Å | 6.64 |
| 4 | C1-C2-C3-S4 10°; C2-C3-S4-H17 65°; C2-C3-O5-C6 175°; C3-O5-C6-C7 97°; O5-C6-C7-C8 45° | 7.37 |
| 5 | C1-C2-C3-S4 117°; C2-C3-S4-H17 180°; C2-C3-O5-C6 79°; C3-O5-C6-C7 81°; O5-C6-C7-C8 -118° | 11.72 |

## COC(=O)CNC(=O)NCBr

| conformer | shape | ΔE (kJ/mol) |
| --- | --- | --- |
| 1 | C1-O2-C3-O4 0°; O2-C3-C5-N6 175°; C3-C5-N6-C7 168°; C5-N6-C7-O8 7°; N6-C7-N9-C10 -164° | 0.00 |
| 2 | C1-O2-C3-O4 -1°; O2-C3-C5-N6 173°; C3-C5-N6-C7 168°; C5-N6-C7-O8 6°; N6-C7-N9-C10 5° | 2.42 |
| 3 | C1-O2-C3-O4 2°; O2-C3-C5-N6 14°; C3-C5-N6-C7 69°; C5-N6-C7-O8 9°; N6-C7-N9-C10 2° | 7.12 |
| 4 | C1-O2-C3-O4 1°; O2-C3-C5-N6 168°; C3-C5-N6-C7 -77°; C5-N6-C7-O8 -3°; N6-C7-N9-C10 -6° | 9.28 |
| 5 | C1-O2-C3-O4 0°; O2-C3-C5-N6 -16°; C3-C5-N6-C7 172°; C5-N6-C7-O8 6°; N6-C7-N9-C10 2° | 10.64 |

## CC[C@@]1(/C(O)=C\O)CCCCCO1

| conformer | shape | ΔE (kJ/mol) |
| --- | --- | --- |
| 1 | C1-C2-C3-C4 55°; C2-C3-C4-O5 52°; C3-C4-O5-H19 178°; C4-C6-O7-H21 5°; hydrogen bond O7-H···O13 1.79 Å | 0.00 |
| 2 | C1-C2-C3-C4 -55°; C2-C3-C4-O5 97°; C3-C4-O5-H19 -173°; C4-C6-O7-H21 -9°; hydrogen bond O7-H···O13 1.85 Å | 5.15 |
| 3 | C1-C2-C3-C4 -177°; C2-C3-C4-O5 91°; C3-C4-O5-H19 -167°; C4-C6-O7-H21 -4°; hydrogen bond O7-H···O13 1.86 Å | 9.08 |
| 4 | C1-C2-C3-C4 -63°; C2-C3-C4-O5 92°; C3-C4-O5-H19 -175°; C4-C6-O7-H21 -13°; hydrogen bond O7-H···O13 1.80 Å | 10.77 |
| 5 | C1-C2-C3-C4 57°; C2-C3-C4-O5 61°; C3-C4-O5-H19 -178°; C4-C6-O7-H21 1°; hydrogen bond O7-H···O13 1.79 Å | 12.60 |

## NC(=O)c1ccc(Cc2ccccc2)[nH]1

| conformer | shape | ΔE (kJ/mol) |
| --- | --- | --- |
| 1 | H16-N1-C2-O3 166°; N1-C2-C4-C5 1°; C6-C7-C8-C9 136°; C7-C8-C9-C10 110° | 0.00 |
| 2 | H16-N1-C2-O3 -166°; N1-C2-C4-C5 -1°; C6-C7-C8-C9 -6°; C7-C8-C9-C10 -82° | 2.07 |
| 3 | H16-N1-C2-O3 -11°; N1-C2-C4-C5 1°; C6-C7-C8-C9 -81°; C7-C8-C9-C10 112° | 5.31 |
| 4 | H16-N1-C2-O3 149°; N1-C2-C4-C5 165°; C6-C7-C8-C9 148°; C7-C8-C9-C10 -69° | 17.71 |

## C[Si](C)(C)C=C=CCF

| conformer | shape | ΔE (kJ/mol) |
| --- | --- | --- |
| 1 | C1-Si2-C5-C6 -122°; C6-C7-C8-F9 113° | 0.00 |
| 2 | C1-Si2-C5-C6 118°; C6-C7-C8-F9 115° | 0.88 |
| 3 | C1-Si2-C5-C6 -1°; C6-C7-C8-F9 -7° | 6.79 |

## C=C(OC(=O)c1nonc1NC(=O)CF)[Si](C)(C)C

| conformer | shape | ΔE (kJ/mol) |
| --- | --- | --- |
| 1 | C1-C2-O3-C4 135°; C2-O3-C4-O5 -3°; O3-C4-C6-N7 -2°; N9-C10-N11-C12 1°; C10-N11-C12-O13 0°; hydrogen bond N11-H···O5 2.11 Å | 0.00 |
| 2 | C1-C2-O3-C4 -135°; C2-O3-C4-O5 4°; O3-C4-C6-N7 0°; N9-C10-N11-C12 2°; C10-N11-C12-O13 0°; hydrogen bond N11-H···O5 2.11 Å | 0.03 |
| 3 | C1-C2-O3-C4 45°; C2-O3-C4-O5 -4°; O3-C4-C6-N7 -3°; N9-C10-N11-C12 2°; C10-N11-C12-O13 0°; hydrogen bond N11-H···O5 2.11 Å | 6.05 |
| 4 | C1-C2-O3-C4 -89°; C2-O3-C4-O5 0°; O3-C4-C6-N7 49°; N9-C10-N11-C12 -141°; C10-N11-C12-O13 0° | 6.74 |